Heats of reaction, calculated (isolated molecules, 298.15 K, machine-learned potential, ±0.02 eV)

reaction: type | heat of reaction (eV) | Gibbs energy of reaction (eV)
- C=CC(=O)CCOC + hydrogen chloride (Cl) -> COCCC(=O)CCCl: addition of hydrogen chloride to the C=C bond | -0.628 | -0.170
- CC1CCN(CO)CC1 + chlorine (ClCl) -> CC1CCN(C(O)Cl)CC1 + hydrogen chloride (Cl): chlorination of a saturated carbon | -1.603 | -1.584
- NC(=O)CC(=O)F + methane (C) -> CCC(N)=O + O=CF: exchange of groups with methane | 0.400 | 0.285
- CC(N=[N+]=[N-])C1CCC1 + hydrogen ([H][H]) -> CCC(C)C(C)N=[N+]=[N-]: opening of the four-membered ring with hydrogen | -1.453 | -1.121
- COC(=O)NCN + chlorine (ClCl) -> COC(=O)NC(N)Cl + hydrogen chloride (Cl): chlorination of a saturated carbon | -1.387 | -1.343
- C=CCCCCCF + hydrogen chloride (Cl) -> FCCCCCCCCl: addition of hydrogen chloride to the C=C bond | -0.637 | -0.153
- C#CC=CC[N+](=O)[O-] + hydrogen bromide (Br) -> C#CC(Br)CC[N+](=O)[O-]: addition of hydrogen bromide to the C=C bond | -0.545 | -0.067
- CN(C)CNC(=O)CN + methane (C) -> CC(=O)NCN(C)C + methylamine (CN): exchange of groups with methane | 0.277 | 0.155
- isopropylcyclohexane (CC(C)C1CCCCC1) + chlorine (ClCl) -> CC(C)C1CCCCC1Cl + hydrogen chloride (Cl): chlorination of a saturated carbon | -1.415 | -1.376
- C=CC(CCN)=NC + methane (C) -> propene (C=CC) + CN=CCCN: exchange of groups with methane | 0.221 | 0.137